## Geometry (calculated, isolated molecules, Å, at the energy minimum)

28
C8H12N4O3S
C 2.4978 0.0229 -1.8734
N 1.6630 -0.7176 -0.9294
C 0.4609 -0.0499 -0.6112
C -1.2111 1.3975 -1.2173
H 2.0513 0.0829 -2.8686
C -1.8888 1.2435 -0.0125
O -3.4761 2.9107 -0.5657
H 3.4555 -0.4900 -1.9413
C -3.1601 2.0048 0.1814
H -1.7090 0.3312 1.9541
O 0.7951 -2.4877 1.5323
H -4.8206 2.0802 1.3256
H 2.6599 1.0328 -1.5058
H 2.7810 -0.7691 1.3836
S 0.6641 -1.1288 1.9493
H -1.6174 2.0626 -1.9668
H -3.7881 0.7605 1.7089
C 1.4169 -2.0768 -1.4318
H 2.3708 -2.5956 -1.5069
H 0.9518 -2.0451 -2.4233
H 2.4381 -0.3647 3.0017
H 0.7816 -2.6217 -0.7428
N 2.1176 -0.3877 2.0437
C -1.3051 0.4317 0.9560
C -0.1198 -0.2157 0.6572
N -0.0733 0.7685 -1.5153
N -3.9204 1.6416 1.2506
O -0.0157 -0.8209 3.1677

Structure: CN(C)c1ncc(C(N)=O)cc1S(N)(=O)=O

30
C16H13N
C -0.3729 -0.1681 -0.2662
C 0.4333 -1.2360 0.2645
H 4.8249 -0.8802 3.3046
C -3.3668 2.1603 -2.2535
C 3.0203 -1.9754 2.9017
H -1.3017 3.0524 -0.6901
C -0.1377 -2.4026 -0.1784
C -2.3880 -0.0116 -1.6661
H -3.1716 -0.4894 -2.2405
C -2.3409 1.3728 -1.5611
C 3.7035 -0.0182 1.6875
H -4.2403 3.9682 -2.8753
H 0.1806 -3.4191 -0.0226
H -2.6986 4.1400 -1.8812
C 1.8748 -2.0590 2.1204
C 3.9379 -0.9512 2.6914
H 3.1898 -2.7021 3.6839
H 1.1489 -2.8391 2.3084
H -1.8181 -2.8028 -1.4019
C -3.4343 3.4930 -2.3367
H 4.4142 0.7773 1.5115
C -1.4074 -0.7604 -1.0175
C 2.5631 -0.1084 0.8980
H 0.4037 1.7232 0.4470
H -4.1375 1.5763 -2.7452
C -1.3195 1.9767 -0.7898
C 1.6305 -1.1300 1.1037
N -1.2417 -2.1216 -0.9471
H 2.4039 0.6031 0.0996
C -0.3522 1.2319 -0.1493

Structure: C=Cc1ccc2c(-c3ccccc3)c[nH]c2c1

20
C5H9NO4S
H -1.3702 -2.1534 -0.0140
N 1.3035 -0.7775 0.1699
O -1.0461 2.3435 1.3117
H 0.6692 -0.9585 2.1638
O 2.6402 -1.1132 0.3127
O 1.0379 -2.3280 -1.4550
C -0.8948 -1.2355 -0.3571
H -0.3470 2.8514 -1.3899
H 0.9342 1.8804 -0.6100
H 2.7395 -1.8054 -0.3673
H 0.9876 0.7036 1.6310
C -0.0611 1.8606 -1.0432
O -2.5349 1.3657 -0.4254
C 0.5532 -1.5429 -0.6611
H -1.5726 -0.3477 1.5410
C -0.8274 -0.1876 0.7635
C 0.6020 -0.2657 1.3221
H -0.1242 1.1458 -1.8587
H -1.4395 -0.8957 -1.2352
S -1.2493 1.4601 0.2012

Structure: CS(=O)(=O)[C@H]1CC(=O)N(O)C1

20
C8H8BrNOS
S 1.1180 -1.7338 0.2669
C -0.1409 2.4635 1.8989
H -0.4454 1.1282 -1.6376
C -0.0516 -2.1158 -1.0006
H 1.6645 -0.1069 -1.3693
H -1.9628 2.8802 -0.7475
C 0.7573 1.4870 1.4924
N -1.1025 2.9603 1.1155
C 0.6700 0.9843 0.1967
H -1.0585 -3.8566 -1.7155
C -1.1793 2.4703 -0.1233
H 2.6117 0.0692 0.1220
H -0.0871 2.8699 2.9006
Br -2.3872 -3.0758 0.2345
H 1.5119 1.1255 2.1783
O -0.2657 -1.4199 -1.9615
H -0.1736 -4.1186 -0.1742
C -0.7641 -3.4264 -0.7653
C -0.3274 1.4933 -0.6276
C 1.6126 -0.0779 -0.2834

Structure: O=C(CBr)SCc1ccncc1

15
C4H7N3O
C -0.5799 -2.1328 -0.9704
C 0.1438 -0.9225 -0.4408
H 0.0932 -2.6809 -1.6231
H -0.9404 -2.7886 -0.1811
H 1.5071 0.6868 1.1314
H 0.2037 3.0999 -1.7174
N 0.3747 3.2911 -0.7401
N -0.3297 1.7172 0.9829
H -1.4260 -1.7957 -1.5669
H -0.7693 -1.1313 1.3751
N -0.0285 -0.6593 0.8892
O 0.8423 -0.2160 -1.1441
C 0.0415 2.4293 0.0608
H 0.4003 0.5253 2.5133
C 0.4672 0.5774 1.4312

Structure: CC(=O)NCN=C=N

38
C15H15N7O
H 3.3465 -1.2120 2.2461
H 2.5000 3.6372 1.6501
H -0.2030 0.2363 4.2226
N 0.5981 0.4046 0.8920
H -4.1404 -3.5456 -3.2755
H 1.6981 4.5456 -0.6814
H 3.0138 -1.6315 3.9282
H -0.3886 -1.5265 2.3871
C 1.1698 3.6070 -0.7970
H -0.9487 0.7779 -3.4712
C 0.6661 -1.7452 2.5421
C 1.3158 0.6042 1.9751
C -1.1237 0.1908 -1.5345
O -1.6167 -0.5025 -0.6725
C -3.5827 -2.7202 -3.6983
N -1.3295 0.0528 -2.8786
C -2.8303 -1.8990 -2.8772
N 0.5227 3.4537 -1.9253
H 0.7594 -2.5180 3.3053
H -2.7719 -2.0391 -1.8122
H 1.0610 -2.1324 1.6044
N 1.9936 1.7576 2.2896
C 1.2211 2.6223 0.2129
H 3.4758 0.0245 3.5071
C 0.8576 0.0028 4.3218
C 2.9134 -0.8469 3.1782
H -3.0310 -1.3848 -6.5834
C 1.4304 -0.5075 2.9948
C -2.1466 -0.8667 -3.5190
N -0.1797 2.3070 -2.1135
N -3.6733 -2.5615 -5.0230
C 0.5290 1.4285 0.0103
N -2.2163 -0.6831 -4.8388
C -2.9769 -1.5400 -5.5143
C 1.9508 2.7301 1.4200
H 1.3837 0.8953 4.6555
H 0.9655 -0.7706 5.0823
C -0.2133 1.3547 -1.2098

Structure: CC(C)(C)c1ncc2cnnc(C(=O)Nc3ccncn3)c2n1